Enthalpies of isomers of C13H16F3N3O (calculated, gas phase, 298.15 K, from a machine-learned potential, ±0.9 kcal/mol)

isomer: relative enthalpy (kcal/mol)
O=C(C[C@@H]1CC[C@@]2(C(F)(F)F)NC[C@H]2C1)c1cn[nH]c1: 31.0
NC[C@@H](Nc1ccc2c(c1)NC[C@H](C=O)C2)C(F)(F)F: 10.7
O=C(Nc1c[nH]cn1)[C@@H]1C[C@H]2CCC[C@@H](C(F)(F)F)[C@H]21: 0.0
CN([C@@H]1CCC[C@H]1C(=O)Cc1ccnnc1)C(F)(F)F: 36.7